# Reaction enthalpies from bond strengths, calculated (isolated molecules, 298.15 K, bond dissociation enthalpies in kcal/mol, ±0.5 kcal/mol)

CCC1COC(CO)C1 + Cl -> OCC1CC(CCCl)CO1 + [H][H]
Broken: C-H in CCC1COC(CO)C1 101.4, Cl-H in Cl 103.0
Formed: C-Cl in OCC1CC(CCCl)CO1 84.3, H-H in [H][H] 104.1
ΔH = 204.4 - 188.4 = 16.0 kcal/mol

CC#CC#[N+][O-] + O -> CO + C#CC#[N+][O-]
Broken: C-C in CC#CC#[N+][O-] 124.3, O-H in O 118.6
Formed: C-O in CO 91.8, C-H in C#CC#[N+][O-] 129.6
ΔH = 242.9 - 221.4 = 21.5 kcal/mol

CC(=O)NC(=O)NCC#N + [H][H] -> C + N#CCNC(=O)NC=O
Broken: C-C in CC(=O)NC(=O)NCC#N 91.4, H-H in [H][H] 104.1
Formed: C-H in C 104.7, C-H in N#CCNC(=O)NC=O 96.1
ΔH = 195.5 - 200.8 = -5.3 kcal/mol